Vibrations, computed (isolated molecules, harmonic)

C(=N/c1ccccc1)/[C@@H]1CCCCCNC1, C14H20N2

Harmonic vibrations (cm^-1): 15, 35, 51, 78, 106, 166, 182, 213, 232, 260, 307, 350, 370, 403, 411, 419, 444, 507, 511, 568, 584, 629, 655, 688, 710, 739, 781, 797, 819, 849, 853, 866, 885, 919, 931, 946, 965, 981, 998, 1012, 1015, 1034, 1046, 1064, 1090, 1095, 1120, 1146, 1165, 1170, 1186, 1187, 1205, 1219, 1230, 1272, 1290, 1303, 1309, 1311, 1319, 1350, 1356, 1377, 1383, 1394, 1400, 1405, 1413, 1429, 1477, 1480, 1482, 1489, 1492, 1502, 1512, 1520, 1523, 1627, 1646, 1706, 2949, 3015, 3025, 3025, 3031, 3032, 3052, 3054, 3064, 3072, 3073, 3081, 3090, 3096, 3178, 3183, 3192, 3198, 3208, 3569
Zero-point energy: 8.689 eV
Entropy at 298.15 K (vibrations below 60 cm^-1 counted as 60): 502.9 J/(mol K)
Rotational constants (GHz): 1.163, 0.268, 0.245

C(=N\c1ccccc1)/[C@@H]1CCCCCNC1, C14H20N2

Harmonic vibrations (cm^-1): 27, 42, 61, 106, 131, 149, 183, 218, 243, 271, 306, 321, 368, 379, 404, 417, 456, 477, 516, 541, 558, 626, 682, 706, 713, 767, 779, 815, 831, 848, 850, 871, 891, 923, 945, 951, 982, 987, 1000, 1015, 1025, 1028, 1037, 1046, 1093, 1097, 1132, 1156, 1164, 1170, 1178, 1188, 1197, 1230, 1245, 1268, 1287, 1306, 1314, 1318, 1333, 1346, 1350, 1367, 1387, 1391, 1397, 1401, 1413, 1433, 1478, 1484, 1485, 1491, 1497, 1503, 1510, 1514, 1525, 1628, 1646, 1702, 2945, 2992, 3006, 3016, 3020, 3027, 3038, 3043, 3052, 3057, 3061, 3079, 3085, 3110, 3178, 3185, 3193, 3201, 3209, 3562
Zero-point energy: 8.690 eV
Entropy at 298.15 K (vibrations below 60 cm^-1 counted as 60): 500.8 J/(mol K)
Rotational constants (GHz): 1.431, 0.204, 0.200

CC(C)[C@@H]1C[C@H](C(F)(F)F)C(=O)O1, C8H11F3O2

Harmonic vibrations (cm^-1): 47, 59, 78, 105, 145, 186, 222, 226, 250, 280, 320, 363, 370, 419, 471, 483, 532, 570, 620, 646, 692, 745, 831, 853, 912, 937, 959, 975, 983, 1041, 1075, 1092, 1151, 1162, 1171, 1202, 1220, 1226, 1231, 1296, 1305, 1312, 1333, 1357, 1376, 1409, 1418, 1423, 1430, 1496, 1500, 1504, 1514, 1523, 1860, 3014, 3032, 3033, 3040, 3064, 3079, 3106, 3110, 3123, 3139, 3147
Zero-point energy: 5.132 eV
Entropy at 298.15 K (vibrations below 60 cm^-1 counted as 60): 466.4 J/(mol K)
Rotational constants (GHz): 1.515, 0.478, 0.399

O=C(O)[C@@H]1CCC[C@H](C(=O)O)O1, C7H10O5

Harmonic vibrations (cm^-1): 46, 53, 92, 128, 130, 239, 274, 311, 323, 378, 412, 468, 527, 576, 581, 627, 656, 690, 729, 739, 855, 859, 899, 926, 948, 983, 1031, 1075, 1123, 1140, 1154, 1179, 1194, 1233, 1250, 1290, 1303, 1318, 1335, 1372, 1377, 1391, 1393, 1416, 1436, 1483, 1491, 1502, 1840, 1845, 2994, 3004, 3029, 3047, 3050, 3098, 3116, 3122, 3689, 3770
Zero-point energy: 4.807 eV
Entropy at 298.15 K (vibrations below 60 cm^-1 counted as 60): 435.9 J/(mol K)
Rotational constants (GHz): 1.632, 0.626, 0.477